Geometry, computed (isolated molecules, Å, at the energy minimum)

C#Cc1nnc(COC(=O)N[C@@H]2CCCSC2)n1C#N, C12H13N5O2S:

Rotational constants (GHz): 0.681, 0.144, 0.127

33
C#Cc1nnc(COC(=O)N[C@@H]2CCCSC2)n1C#N
H 1.4813 -3.4616 -4.3021
C 0.3512 0.3139 2.6247
H -1.3354 -1.7247 -2.4855
O 1.0622 1.8938 -0.5479
C 0.9596 -2.9061 -3.5243
H 0.5645 -1.9993 -0.7751
H -0.6823 -2.3331 -4.7812
C -0.3398 0.3173 5.5049
H 0.5163 3.1454 1.1150
H 1.7979 -0.7418 -0.6703
C -0.6955 -1.0476 -3.0636
N -0.2591 1.3262 3.2668
H -1.1333 3.8165 1.1524
C 1.1568 -1.2900 -1.3580
O -0.9708 1.8732 0.4826
N -1.2961 3.2141 3.6775
C 0.0465 -1.8495 -4.1273
H 0.6428 -1.1752 -4.7445
C -0.6210 1.3733 4.6086
C -0.0467 1.4316 -0.4312
H 0.3836 -3.6205 -2.9319
C 0.2373 -0.3258 -2.1009
S 2.2451 -2.1819 -2.4845
H 0.8548 0.3882 -2.6466
H 0.1550 -1.4137 6.8823
C -0.5303 2.9298 1.3282
C -0.7190 2.5213 2.7436
H -1.3488 -0.3138 -3.5376
H -1.4684 0.0747 -0.8731
N 0.8721 -0.5597 2.0718
C -0.0736 -0.6066 6.2305
N -0.5760 0.4350 -1.1632
N -1.2311 2.4967 4.8599

c1cc2onnc2c(O[C@@H]2N[C@@H]3SCC[C@@H]3CS2)n1, C11H12N4O2S2:

Rotational constants (GHz): 0.618, 0.176, 0.159

31
c1cc2onnc2c(O[C@@H]2N[C@@H]3SCC[C@@H]3CS2)n1
C 1.8905 4.0604 0.9038
H -0.6299 0.1716 2.2387
C 0.1110 -2.2408 0.6118
N -1.2382 3.8803 -0.7763
H 1.7822 -3.4245 -2.2596
S -2.4086 -0.9583 1.1679
N 0.1920 -0.7843 0.5171
H -0.8854 -3.3773 -2.4541
H 2.7891 2.5313 2.0824
H -1.2858 -3.7262 -0.0275
H 0.8815 -4.6894 -1.4077
N 0.9855 1.8485 1.3676
C -0.9532 -2.7427 -0.3684
H -1.9759 -1.0054 -1.1723
O -1.0640 1.1975 0.5176
S 1.6790 -2.9988 0.1086
C -0.0932 2.0985 0.6541
C 1.9349 2.8098 1.4810
C -2.1401 -1.7774 -0.4220
H 2.6815 4.7812 1.0271
O 0.3876 5.3855 -0.5283
C -0.8531 -0.0655 1.1964
H -0.1021 -2.5763 1.6288
H -0.0421 -1.8641 -2.0893
C 1.0429 -3.6157 -1.4858
N -0.9467 5.0302 -1.1221
C -0.2435 3.3434 0.0207
H 1.0907 -0.4362 0.8242
C 0.7407 4.3050 0.1485
H -3.0682 -2.2926 -0.6618
C -0.2588 -2.8679 -1.7209

c1cc2onnc2c(O[C@@H]2N[C@@H]3SCC[C@H]3CS2)n1, C11H12N4O2S2:

Rotational constants (GHz): 0.729, 0.153, 0.142

31
c1cc2onnc2c(O[C@@H]2N[C@@H]3SCC[C@H]3CS2)n1
C 0.7289 -1.3235 1.9882
H -0.4713 0.6136 0.9854
H -1.6141 0.8862 -0.9704
N -0.5571 -1.3076 2.2386
N 3.2243 -3.4766 3.2533
N 0.1054 -0.2194 -0.8048
H 0.9521 -0.4374 -1.3218
H -2.2325 1.5133 -4.6029
C -1.2891 1.4003 -4.0759
H 0.7465 3.7349 -1.1390
H -0.8121 -3.9055 4.4236
H -0.6343 3.4105 -3.5671
C 0.2413 2.8162 -0.8434
C -1.0667 -2.2253 3.0952
C -0.0853 1.9469 -2.0439
C -1.0401 2.5281 -3.0721
H 0.8515 1.6801 -2.5448
O 1.3058 -0.4302 1.1678
S -1.3240 -0.1590 -3.1174
N 2.9198 -2.5227 2.5290
C 1.0194 -3.1989 3.4706
H -0.4835 1.3464 -4.8055
C -0.3485 -3.2031 3.7512
C -0.7462 0.6477 -1.5928
C 1.5611 -2.2731 2.5987
H -1.9770 2.8124 -2.5875
C 0.4451 0.4196 0.4325
O 1.9815 -3.9862 3.9244
H -0.6672 3.0896 -0.3024
S 1.3998 1.9749 0.2797
H -2.1336 -2.1522 3.2533

c1cc2onnc2c(O[C@@H]2N[C@H]3SCC[C@H]3CS2)n1, C11H12N4O2S2:

Rotational constants (GHz): 0.641, 0.177, 0.160

31
c1cc2onnc2c(O[C@@H]2N[C@H]3SCC[C@H]3CS2)n1
H 1.5399 0.6896 3.9702
C -2.2208 2.6918 -2.1359
C 0.4020 -2.5192 2.3848
C 1.2080 -0.2538 3.5591
H -0.1023 2.8939 -2.3993
S 1.3452 -1.0060 -2.1551
O 0.0802 -3.6132 4.2743
N 0.3529 0.7849 -0.4429
C 1.1988 -0.3463 -0.4690
C -0.9135 0.5862 -1.1415
O 0.7021 -1.5042 0.2855
C 0.7685 -1.4042 1.6126
H -0.9732 2.5989 -3.9109
H 0.2565 1.1468 0.4955
H 2.1664 -0.0952 -0.0454
H -1.2917 -0.4246 -0.9788
H 0.7813 0.1747 -4.0962
C 0.4588 -2.4528 3.7642
S -2.1753 1.7546 -0.5735
C -0.9282 2.3422 -2.8517
N 1.1585 -0.2930 2.2044
H -3.0938 2.3857 -2.7096
H 1.4199 1.2727 -2.8739
H 0.9332 -1.1916 5.4814
N -0.2362 -4.4598 3.0726
C 0.8755 -1.2858 4.4099
H -2.3024 3.7513 -1.9062
C 0.7316 0.4472 -3.0428
N -0.0343 -3.7895 2.0544
C -0.6870 0.8505 -2.6366
H -1.4203 0.2683 -3.1993

Cl[N@@]1C[C@H]1[C@@H]1CO1, C4H6ClNO:

Rotational constants (GHz): 4.264, 1.495, 1.223

13
Cl[N@@]1C[C@H]1[C@@H]1CO1
C -0.4893 0.2769 0.6036
H -2.1615 -0.4589 1.8351
N 1.4023 0.7513 -1.1133
H -0.5080 -0.0758 -1.5293
C -1.8429 -0.2291 0.8272
C 1.4781 -0.6717 -0.7399
H 1.9439 -0.8968 0.2095
Cl 2.0743 1.7984 0.1084
C 0.1751 0.0291 -0.6962
O -1.6132 1.1558 0.5635
H -2.3438 -0.7678 0.0326
H 1.7256 -1.3288 -1.5600
H 0.1594 0.4172 1.4585

CO[C@@](Cl)(C[C@H](C)c1ccccc1)c1nnon1, C12H14ClN3O2:

Rotational constants (GHz): 0.558, 0.361, 0.297

32
CO[C@@](Cl)(C[C@H](C)c1ccccc1)c1nnon1
C 0.8597 -0.9195 -0.0643
H 2.4799 0.4689 -0.2347
C 0.4759 -1.9514 -2.3150
O -1.1648 1.0115 2.7564
H -1.7762 -0.9090 -1.1478
Cl -2.9922 1.7199 -1.3269
H -1.3365 0.0034 -2.5850
N -2.3649 0.0933 1.2379
H -0.1556 -2.7418 -1.9080
C 1.7884 -1.3386 2.5470
C -1.4430 0.9604 0.6783
C -0.4865 3.3998 -0.7824
C -1.3278 1.1493 -0.8127
N -2.1986 0.1212 2.4778
H -0.4498 3.4924 0.2997
H 0.1510 -2.7167 2.7313
N -0.7104 1.5243 1.5858
C 0.2151 -1.8208 0.7857
C 2.4434 -0.4468 1.7066
C 1.9783 -0.2396 0.4119
H 1.0031 0.0852 -1.9159
H 3.3108 0.0930 2.0596
H 0.3623 3.9113 -1.2234
H -1.4126 3.8207 -1.1680
C 0.6706 -2.0253 2.0827
H -0.6598 -2.3581 0.4408
H 1.5020 -2.3149 -2.3247
C -1.0772 -0.1687 -1.5405
C 0.3661 -0.6804 -1.4722
O -0.3569 2.0376 -1.1934
H 2.1422 -1.4961 3.5559
H 0.1644 -1.7645 -3.3428